# Calculated geometry and vibrations (isolated molecules, Å, at the energy minimum)

## CNC(=O)NCC(N)=O, C4H9N3O2

Harmonic vibrations (cm^-1): 41, 72, 99, 133, 167, 215, 274, 308, 377, 426, 445, 465, 506, 555, 675, 716, 766, 785, 895, 912, 1026, 1065, 1149, 1155, 1182, 1198, 1258, 1305, 1361, 1408, 1460, 1473, 1493, 1504, 1532, 1585, 1630, 1738, 1766, 3046, 3090, 3126, 3157, 3162, 3528, 3632, 3641, 3703
Zero-point energy: 390 kJ/mol
Entropy at 298.15 K (vibrations below 60 cm^-1 counted as 60): 412.6 J/(mol K)
Rotational constants (GHz): 4.026, 0.851, 0.785

18
C4H9N3O2
N 0.8356 -0.7752 0.0003
C 0.7599 -1.1336 1.4043
O -1.3415 -0.1025 -0.0752
C 0.9237 0.0608 2.3403
N -0.0386 0.1599 -1.9196
H -0.8835 0.7716 1.6930
H 0.7208 -0.2862 -2.4020
H -1.7242 1.3436 -2.1945
N -0.1314 0.9062 2.3522
H -0.2017 -1.6136 1.5731
H -0.0482 1.7593 2.8739
O 1.9308 0.2169 3.0075
H -0.8104 0.9696 -3.6612
H -1.8604 -0.2573 -2.9190
H 1.7424 -0.5238 -0.3530
C -0.2555 -0.2312 -0.6277
C -1.1768 0.5683 -2.7208
H 1.5592 -1.8327 1.6286

## C=C[C@@H](N/C=C/c1ccc(Cl)cc1)C1CCC1, C15H18ClN

Harmonic vibrations (cm^-1): 18, 24, 36, 64, 81, 88, 108, 139, 148, 178, 228, 242, 280, 302, 331, 376, 391, 412, 416, 439, 495, 528, 529, 636, 643, 660, 693, 720, 734, 789, 810, 819, 832, 855, 867, 909, 925, 940, 947, 957, 965, 975, 978, 996, 1022, 1031, 1052, 1074, 1120, 1123, 1129, 1165, 1192, 1199, 1206, 1209, 1238, 1259, 1264, 1273, 1278, 1292, 1294, 1306, 1310, 1321, 1337, 1338, 1348, 1398, 1432, 1459, 1482, 1491, 1493, 1517, 1533, 1611, 1642, 1692, 1708, 2958, 3046, 3053, 3060, 3072, 3110, 3123, 3136, 3140, 3141, 3154, 3175, 3177, 3188, 3209, 3210, 3236, 3560
Zero-point energy: 772 kJ/mol
Entropy at 298.15 K (vibrations below 60 cm^-1 counted as 60): 555.5 J/(mol K)
Rotational constants (GHz): 1.258, 0.123, 0.114

35
C15H18ClN
C 0.5740 -0.2596 -0.5062
C 3.0472 -0.5177 -0.6243
H -3.7431 0.8970 1.8554
C 5.4802 -0.4731 -0.5214
H 4.3330 -3.6242 -0.0498
H 6.4096 0.0747 -0.5710
N -0.6186 0.4093 -0.7227
C 5.4930 -1.8385 -0.2821
C -2.2064 -1.2760 0.0017
H -2.0183 -1.9021 2.0029
Cl 7.0034 -2.6590 -0.0609
C -2.8454 1.1175 -0.1178
C -2.3096 -2.1595 0.9927
C -4.0480 1.1767 0.8463
H -3.1817 0.9824 -1.1483
H 0.4427 -1.2599 -0.1123
H -2.4881 -1.5475 -1.0104
H -1.4330 0.2701 1.2319
C 4.2620 0.1732 -0.6897
C -2.5950 2.6174 0.1765
H 1.8876 1.2435 -1.1394
C 3.0984 -1.9008 -0.4013
H -2.2904 3.2625 -0.6454
H -4.9426 0.6200 0.5797
C -1.7324 0.1338 0.1824
C 4.3058 -2.5586 -0.2236
C -4.0565 2.7109 0.6669
H 2.1858 -2.4800 -0.3770
H 4.2521 1.2405 -0.8686
H -1.8926 2.7320 1.0040
H -2.6878 -3.1571 0.8230
C 1.7974 0.2227 -0.7819
H -4.7224 3.0099 -0.1406
H -0.5008 1.3947 -0.9091
H -4.2594 3.3249 1.5405